# Bonds broken and formed, calculated (isolated molecules, 298.15 K, bond dissociation enthalpies in kJ/mol, ±2 kJ/mol)

C=CCSC=CS(C)(=O)=O + hydrogen fluoride (F) → C=CF + CSC=CS(C)(=O)=O
Broken: C-C in C=CCSC=CS(C)(=O)=O 399.0, F-H in hydrogen fluoride (F) 570.3
Formed: C-F in C=CF 519.4, C-H in CSC=CS(C)(=O)=O 397.6
ΔH = 969.3 - 917.0 = 52.3 kJ/mol

C=CCSC=C[N+](=O)[O-] + hydrogen chloride (Cl) → vinyl chloride (C=CCl) + CSC=C[N+](=O)[O-]
Broken: C-C in C=CCSC=C[N+](=O)[O-] 399.2, Cl-H in hydrogen chloride (Cl) 431.1
Formed: C-Cl in vinyl chloride (C=CCl) 396.0, C-H in CSC=C[N+](=O)[O-] 397.6
ΔH = 830.3 - 793.6 = 36.7 kJ/mol

C=CCSC=C[Si](C)(C)C + methane (C) → propene (C=CC) + CSC=C[Si](C)(C)C
Broken: C-C in C=CCSC=C[Si](C)(C)C 392.9, C-H in methane (C) 438.0
Formed: C-C in propene (C=CC) 423.0, C-H in CSC=C[Si](C)(C)C 391.5
ΔH = 830.9 - 814.5 = 16.4 kJ/mol